**Geometry of CC(=O)[C@]1(Br)S[C@]2(C(=O)O)[C@@H]1C[C@@H](O)S[C@H]2F, C9H10BrFO4S2, calculated (gas phase, Å, at the energy minimum)**

Rotational constants (GHz): 0.465, 0.244, 0.223

27
C9H10BrFO4S2
H -1.3722 2.0997 0.3634
F -0.2300 -2.2220 -2.7533
O 0.4948 1.3707 2.3738
S -0.1469 -2.1821 0.7563
C -0.0551 -1.0020 -0.6656
Br -2.0621 -0.6474 2.7454
C -0.5512 -0.5583 1.5151
C 1.5571 -0.6690 3.0327
H -1.9352 -0.3103 -0.0270
O 1.9643 0.1921 -0.1205
H -2.4654 1.3781 -1.6679
H -1.8105 -1.5223 -1.7709
H 2.0794 -0.0525 3.7569
C 1.4128 -0.6394 -0.7970
O 2.0540 -1.4104 -1.6779
C -0.7962 1.4537 -0.2996
C -0.7740 -1.2475 -1.9682
C -1.3903 1.5504 -1.6994
C 0.5389 0.1673 2.3206
H 0.2377 1.7935 -0.2943
H 2.9813 -1.1391 -1.6531
O -1.2183 2.8064 -2.2832
H 2.2644 -1.0587 2.3015
H -0.2842 3.0327 -2.2391
C -0.9016 0.0102 0.1352
S -0.6755 0.3258 -2.9070
H 1.0838 -1.5195 3.5232